**Electron affinities of radicals, calculated (isolated molecules, 298.15 K, ±0.02 eV)**

radical: anion | electron affinity (eV)
- [CH2]C(=O)c1cc(C(C)=O)[nH]n1: [CH2-]C(=O)c1cc(C(C)=O)[nH]n1 | 2.095
- [CH2]C(=O)c1cc(C(C)=O)n[nH]1: [CH2-]C(=O)c1cc(C(C)=O)n[nH]1 | 2.639
- CC(=O)C1=CC(C(C)=O)=N[N]1: CC(=O)c1cc(C(C)=O)[n-]n1 | 4.099
- [CH2]C(=O)c1cc(CN)n[nH]1: [CH2-]C(=O)c1cc(CN)n[nH]1 | 2.441
- CC(=O)c1cc(C[NH])n[nH]1: CC(=O)c1cc(C[NH-])n[nH]1 | 1.155
- CC(=O)C1=CC(CN)=N[N]1: CC(=O)c1cc(CN)n[n-]1 | 3.550
- [CH2]C(=O)c1cc(N)[nH]n1: [CH2-]C(=O)c1cc(N)[nH]n1 | 1.749
- [CH2]C(=O)c1cc(O)[nH]n1: [CH2-]C(=O)c1cc(O)[nH]n1 | 1.807